**Computed heats of reaction (gas phase, 298.15 K, from a machine-learned potential, ±0.9 kcal/mol)**

| reaction | heat of reaction (kcal/mol) |
| --- | --- |
| CSc1cccc2ccccc12 + O=C=O = CSc1cccc2ccc(C(=O)O)cc12 | 3.7 |
| CS(=O)c1cccc2ccc(C(=O)O)cc12 + O = CSc1cccc2ccc(C(=O)O)cc12 + OO | 50.7 |
| CSc1cccc2ccc(C(=O)O)c([N+](=O)[O-])c12 + O = CSc1cccc2ccc(C(=O)O)cc12 + O[N+](=O)[O-] | 15.4 |
| CSc1cccc2ccc(C)cc12 + O=CO = CSc1cccc2ccc(C(=O)O)cc12 + C | -9.7 |
| CSc1c(Cl)ccc2ccc(C(=O)O)cc12 + Cl = CSc1cccc2ccc(C(=O)O)cc12 + ClCl | 27.7 |
| CSc1cccc2ccc(C(=O)O)c(Cl)c12 + Cl = CSc1cccc2ccc(C(=O)O)cc12 + ClCl | 14.1 |
| COC(=O)c1ccc2cccc(SC)c2c1 + O = CSc1cccc2ccc(C(=O)O)cc12 + CO | 5.0 |
| O=C(O)c1ccc2cccc(SCCl)c2c1 + Cl = CSc1cccc2ccc(C(=O)O)cc12 + ClCl | 27.2 |